Computed reaction enthalpies from bond strengths (gas phase, 298.15 K, bond dissociation enthalpies in kJ/mol, ±2 kJ/mol):

COCOC(=O)C(O)Br + O -> O=C(OCO)C(O)Br + CO; broken C-O in COCOC(=O)C(O)Br 378.1, O-H in O 496.4; formed C-O in O=C(OCO)C(O)Br 422.3, O-H in CO 438.1; ΔH 874.5 - 860.4 = 14.1 kJ/mol